**Conformers, calculated (isolated molecules, atoms numbered as in the SMILES, hydrogens last, from a machine-learned potential, ±0.4 kJ/mol)**

**C=C[C@@H]1CC[C@H](OC(=O)c2cn(C(C)(C)C)cn2)S[C@@H](C(N)=O)C1**

conformer: shape | ΔE (kJ/mol)
1: C1-C2-C3-C4 14°; C5-C6-O7-C8 155°; C6-O7-C8-O9 -2°; O7-C8-C10-C11 -2°; C11-N12-C13-C14 116°; hydrogen bond N22-H···O9 2.18 Å | 0.0
2: C1-C2-C3-C4 136°; C5-C6-O7-C8 87°; C6-O7-C8-O9 0°; O7-C8-C10-C11 0°; C11-N12-C13-C14 -5° | 6.5
3: C1-C2-C3-C4 1°; C5-C6-O7-C8 156°; C6-O7-C8-O9 -1°; O7-C8-C10-C11 -4°; C11-N12-C13-C14 -6°; hydrogen bond N22-H···O9 2.10 Å | 8.9
4: C1-C2-C3-C4 125°; C5-C6-O7-C8 160°; C6-O7-C8-O9 -4°; O7-C8-C10-C11 179°; C11-N12-C13-C14 58° | 10.4
5: C1-C2-C3-C4 -115°; C5-C6-O7-C8 87°; C6-O7-C8-O9 0°; O7-C8-C10-C11 179°; C11-N12-C13-C14 -179° | 12.1

**C=C[C@@H]1CC[C@@](OC(F)(F)F)(C(=O)OCNN)[C@@H](F)C1**

1: C1-C2-C3-C4 -116°; C5-C6-O7-C8 -177°; C6-O7-C8-F9 -38°; C5-C6-C12-O13 97°; C6-C12-O14-C15 -179°; C2 on C3 axial; O7 on C6 equatorial; C12 on C6 axial; F19 on C18 equatorial | 0.0
2: C1-C2-C3-C4 -118°; C5-C6-O7-C8 -176°; C6-O7-C8-F9 -158°; C5-C6-C12-O13 94°; C6-C12-O14-C15 -180°; C2 on C3 axial; O7 on C6 equatorial; C12 on C6 axial; F19 on C18 equatorial | 1.9
3: C1-C2-C3-C4 2°; C5-C6-O7-C8 162°; C6-O7-C8-F9 56°; C5-C6-C12-O13 -22°; C6-C12-O14-C15 173°; C2 on C3 equatorial; O7 on C6 axial; C12 on C6 equatorial; F19 on C18 axial | 3.2
4: C1-C2-C3-C4 121°; C5-C6-O7-C8 49°; C6-O7-C8-F9 35°; C5-C6-C12-O13 40°; C6-C12-O14-C15 -176° | 4.2
5: C1-C2-C3-C4 -120°; C5-C6-O7-C8 58°; C6-O7-C8-F9 -81°; C5-C6-C12-O13 8°; C6-C12-O14-C15 -179°; C2 on C3 equatorial; O7 on C6 axial; C12 on C6 equatorial; F19 on C18 axial | 5.9